## Bond lengths and angles of C[C@@H]1C[C@H]1OCP(C)C (calculated, isolated molecules, atoms numbered as in the SMILES, hydrogens last)

bond: length (Å)
C1-C2: 1.503
C2-C3: 1.513
C3-C4: 1.490
C4-O5: 1.394
O5-C6: 1.418
C6-P7: 1.841
P7-C8: 1.835
P7-C9: 1.835
C4-C2: 1.498

angle: value (degrees)
C1-C2-C3: 119.8
C1-C2-C4: 120.3
C3-C2-C4: 59.3
C2-C3-C4: 59.9
C3-C4-O5: 115.9
C3-C4-C2: 60.8
O5-C4-C2: 118.9
C4-O5-C6: 111.7
O5-C6-P7: 112.4
C6-P7-C8: 99.2
C6-P7-C9: 99.3
C8-P7-C9: 99.6